## Calculated enthalpies of homolysis (gas phase, 298.15 K, some bonds left out, ±0.5 kcal/mol)

### NC(=O)c1sncc1CC(=O)c1cccc2nnsc12

{"bond": "C-H", "radicals_formed": "NC(=O)c1sncc1[CH]C(=O)c1cccc2nnsc12 + [H]", "enthalpy_of_homolysis_kcal_per_mol": 84.4}
{"bond": "C-N", "radicals_formed": "[NH2] + O=[C]c1sncc1CC(=O)c1cccc2nnsc12", "enthalpy_of_homolysis_kcal_per_mol": 101.5}
{"bond": "C-C", "radicals_formed": "NC(=O)c1[c]cns1 + [CH2]C(=O)c1cccc2nnsc12", "enthalpy_of_homolysis_kcal_per_mol": 102.0}
{"bond": "C-C", "radicals_formed": "NC(=O)c1sncc1C[C]=O + [c]1cccc2nnsc12", "enthalpy_of_homolysis_kcal_per_mol": 102.5}
{"bond": "C-C", "radicals_formed": "N[C]=O + O=C(Cc1[c]snc1)c1cccc2nnsc12", "enthalpy_of_homolysis_kcal_per_mol": 106.5}
{"bond": "C-H", "radicals_formed": "NC(=O)c1sn[c]c1CC(=O)c1cccc2nnsc12 + [H]", "enthalpy_of_homolysis_kcal_per_mol": 110.3}
{"bond": "N-H", "radicals_formed": "[NH]C(=O)c1sncc1CC(=O)c1cccc2nnsc12 + [H]", "enthalpy_of_homolysis_kcal_per_mol": 112.3}
{"bond": "C-H", "radicals_formed": "NC(=O)c1sncc1CC(=O)c1[c]ccc2nnsc12 + [H]", "enthalpy_of_homolysis_kcal_per_mol": 112.3}
{"bond": "C-H", "radicals_formed": "NC(=O)c1sncc1CC(=O)c1c[c]cc2nnsc12 + [H]", "enthalpy_of_homolysis_kcal_per_mol": 113.8}
{"bond": "C-H", "radicals_formed": "NC(=O)c1sncc1CC(=O)c1cc[c]c2nnsc12 + [H]", "enthalpy_of_homolysis_kcal_per_mol": 114.8}

### NC(=O)n1ccnc1

{"bond": "C-N", "radicals_formed": "N[C]=O + C1=CN=C[N]1", "enthalpy_of_homolysis_kcal_per_mol": 82.7}
{"bond": "C-N", "radicals_formed": "[NH2] + O=[C]n1ccnc1", "enthalpy_of_homolysis_kcal_per_mol": 100.7}
{"bond": "C-H", "radicals_formed": "NC(=O)n1c[c]nc1 + [H]", "enthalpy_of_homolysis_kcal_per_mol": 117.7}

### NC(=O)n1ccnn1

{"bond": "C-N", "radicals_formed": "N[C]=O + C1=CN=N[N]1", "enthalpy_of_homolysis_kcal_per_mol": 99.1}
{"bond": "C-N", "radicals_formed": "[NH2] + O=[C]n1ccnn1", "enthalpy_of_homolysis_kcal_per_mol": 108.3}
{"bond": "N-H", "radicals_formed": "[NH]C(=O)n1ccnn1 + [H]", "enthalpy_of_homolysis_kcal_per_mol": 117.4}
{"bond": "C-H", "radicals_formed": "NC(=O)n1c[c]nn1 + [H]", "enthalpy_of_homolysis_kcal_per_mol": 120.4}
{"bond": "C-H", "radicals_formed": "NC(=O)n1[c]cnn1 + [H]", "enthalpy_of_homolysis_kcal_per_mol": 123.2}

### NC(=O)n1cnc(NC(=O)c2cccc3c2CCSC3)c1

{"bond": "C-N", "radicals_formed": "N[C]=O + O=C(NC1=C[N]C=N1)c1cccc2c1CCSC2", "enthalpy_of_homolysis_kcal_per_mol": 77.2}
{"bond": "C-H", "radicals_formed": "NC(=O)n1cnc(NC(=O)c2cccc3c2CCS[CH]3)c1 + [H]", "enthalpy_of_homolysis_kcal_per_mol": 79.7}
{"bond": "C-N", "radicals_formed": "[NH]c1cn(C(N)=O)cn1 + O=[C]c1cccc2c1CCSC2", "enthalpy_of_homolysis_kcal_per_mol": 82.7}
{"bond": "C-H", "radicals_formed": "NC(=O)n1cnc(NC(=O)c2cccc3c2[CH]CSC3)c1 + [H]", "enthalpy_of_homolysis_kcal_per_mol": 86.6}
{"bond": "C-H", "radicals_formed": "NC(=O)n1cnc(NC(=O)c2cccc3c2C[CH]SC3)c1 + [H]", "enthalpy_of_homolysis_kcal_per_mol": 90.9}
{"bond": "N-H", "radicals_formed": "NC(=O)n1cnc([N]C(=O)c2cccc3c2CCSC3)c1 + [H]", "enthalpy_of_homolysis_kcal_per_mol": 97.6}
{"bond": "C-C", "radicals_formed": "NC(=O)n1cnc(N[C]=O)c1 + [c]1cccc2c1CCSC2", "enthalpy_of_homolysis_kcal_per_mol": 101.1}
{"bond": "C-N", "radicals_formed": "[NH2] + O=[C]n1cnc(NC(=O)c2cccc3c2CCSC3)c1", "enthalpy_of_homolysis_kcal_per_mol": 101.9}
{"bond": "N-H", "radicals_formed": "[NH]C(=O)n1cnc(NC(=O)c2cccc3c2CCSC3)c1 + [H]", "enthalpy_of_homolysis_kcal_per_mol": 111.1}
{"bond": "C-H", "radicals_formed": "NC(=O)n1cnc(NC(=O)c2[c]ccc3c2CCSC3)c1 + [H]", "enthalpy_of_homolysis_kcal_per_mol": 111.7}
{"bond": "C-H", "radicals_formed": "NC(=O)n1cnc(NC(=O)c2cc[c]c3c2CCSC3)c1 + [H]", "enthalpy_of_homolysis_kcal_per_mol": 112.4}
{"bond": "C-H", "radicals_formed": "NC(=O)n1cnc(NC(=O)c2c[c]cc3c2CCSC3)c1 + [H]", "enthalpy_of_homolysis_kcal_per_mol": 113.1}
{"bond": "C-H", "radicals_formed": "NC(=O)n1[c]nc(NC(=O)c2cccc3c2CCSC3)c1 + [H]", "enthalpy_of_homolysis_kcal_per_mol": 117.7}
{"bond": "C-N", "radicals_formed": "NC(=O)n1c[c]nc1 + [NH]C(=O)c1cccc2c1CCSC2", "enthalpy_of_homolysis_kcal_per_mol": 119.4}
{"bond": "C-H", "radicals_formed": "NC(=O)n1[c]c(NC(=O)c2cccc3c2CCSC3)nc1 + [H]", "enthalpy_of_homolysis_kcal_per_mol": 119.7}

### NC(=O)n1cnnc1Br

{"bond": "C-Br", "radicals_formed": "NC(=O)n1[c]nnc1 + [Br]", "enthalpy_of_homolysis_kcal_per_mol": 81.9}
{"bond": "C-N", "radicals_formed": "N[C]=O + BrC1=NN=C[N]1", "enthalpy_of_homolysis_kcal_per_mol": 83.8}
{"bond": "C-N", "radicals_formed": "[NH2] + O=[C]n1cnnc1Br", "enthalpy_of_homolysis_kcal_per_mol": 102.6}
{"bond": "N-H", "radicals_formed": "[NH]C(=O)n1cnnc1Br + [H]", "enthalpy_of_homolysis_kcal_per_mol": 113.7}
{"bond": "C-H", "radicals_formed": "NC(=O)n1[c]nnc1Br + [H]", "enthalpy_of_homolysis_kcal_per_mol": 119.5}

### NC(=O)n1cnnc1N

{"bond": "C-N", "radicals_formed": "N[C]=O + NC1=NN=C[N]1", "enthalpy_of_homolysis_kcal_per_mol": 74.0}
{"bond": "N-H", "radicals_formed": "[NH]c1nncn1C(N)=O + [H]", "enthalpy_of_homolysis_kcal_per_mol": 85.4}
{"bond": "C-N", "radicals_formed": "[NH2] + Nc1nncn1[C]=O", "enthalpy_of_homolysis_kcal_per_mol": 102.2}
{"bond": "N-H", "radicals_formed": "[NH]C(=O)n1cnnc1N + [H]", "enthalpy_of_homolysis_kcal_per_mol": 111.8}
{"bond": "C-N", "radicals_formed": "NC(=O)n1[c]nnc1 + [NH2]", "enthalpy_of_homolysis_kcal_per_mol": 113.6}
{"bond": "C-H", "radicals_formed": "NC(=O)n1[c]nnc1N + [H]", "enthalpy_of_homolysis_kcal_per_mol": 116.1}

### NC(=O)n1nccn1

{"bond": "C-N", "radicals_formed": "[NH2] + O=[C]n1nccn1", "enthalpy_of_homolysis_kcal_per_mol": 105.5}
{"bond": "N-H", "radicals_formed": "[NH]C(=O)n1nccn1 + [H]", "enthalpy_of_homolysis_kcal_per_mol": 116.0}
{"bond": "C-H", "radicals_formed": "NC(=O)n1n[c]cn1 + [H]", "enthalpy_of_homolysis_kcal_per_mol": 119.4}

### NC(=O)n1nnc2c1CC(O)(OC(F)(F)F)CC2

{"bond": "C-H", "radicals_formed": "NC(=O)n1nnc2c1[CH]C(O)(OC(F)(F)F)CC2 + [H]", "enthalpy_of_homolysis_kcal_per_mol": 88.1}
{"bond": "C-H", "radicals_formed": "NC(=O)n1nnc2c1CC(O)(OC(F)(F)F)C[CH]2 + [H]", "enthalpy_of_homolysis_kcal_per_mol": 91.0}
{"bond": "C-N", "radicals_formed": "N[C]=O + OC1(OC(F)(F)F)CCC2=C(C1)[N]N=N2", "enthalpy_of_homolysis_kcal_per_mol": 94.7}
{"bond": "C-O", "radicals_formed": "NC(=O)n1nnc2c1C[C](O)CC2 + [O]C(F)(F)F", "enthalpy_of_homolysis_kcal_per_mol": 100.0}
{"bond": "C-O", "radicals_formed": "NC(=O)n1nnc2c1C[C](OC(F)(F)F)CC2 + [OH]", "enthalpy_of_homolysis_kcal_per_mol": 100.8}
{"bond": "C-O", "radicals_formed": "NC(=O)n1nnc2c1CC([O])(O)CC2 + F[C](F)F", "enthalpy_of_homolysis_kcal_per_mol": 101.3}
{"bond": "C-H", "radicals_formed": "NC(=O)n1nnc2c1CC(O)(OC(F)(F)F)[CH]C2 + [H]", "enthalpy_of_homolysis_kcal_per_mol": 101.8}
{"bond": "O-H", "radicals_formed": "NC(=O)n1nnc2c1CC([O])(OC(F)(F)F)CC2 + [H]", "enthalpy_of_homolysis_kcal_per_mol": 107.1}
{"bond": "C-N", "radicals_formed": "[NH2] + O=[C]n1nnc2c1CC(O)(OC(F)(F)F)CC2", "enthalpy_of_homolysis_kcal_per_mol": 108.2}
{"bond": "N-H", "radicals_formed": "[NH]C(=O)n1nnc2c1CC(O)(OC(F)(F)F)CC2 + [H]", "enthalpy_of_homolysis_kcal_per_mol": 117.6}
{"bond": "C-F", "radicals_formed": "NC(=O)n1nnc2c1CC(O)(O[C](F)F)CC2 + [F]", "enthalpy_of_homolysis_kcal_per_mol": 126.8}